# Bond lengths and angles, computed (gas phase, atoms numbered as in the SMILES, hydrogens last)

## COC(=O)c1ccn(P(C)C)c1

bond: length (Å)
C1-O2: 1.429
O2-C3: 1.346
C3=O4: 1.209
C3-C5: 1.463
C5:C6: 1.426
C6:C7: 1.366
C7:N8: 1.386
N8-P9: 1.738
P9-C10: 1.828
P9-C11: 1.828
N8:C12: 1.369
C12:C5: 1.374

angle: value (degrees)
C1-O2-C3: 114.2
O2-C3-O4: 123.1
O2-C3-C5: 111.7
O4-C3-C5: 125.1
C3-C5-C6: 128.9
C3-C5-C12: 123.5
C6-C5-C12: 107.6
C5-C6-C7: 106.7
C6-C7-N8: 109.0
C7-N8-P9: 122.5
C7-N8-C12: 108.3
P9-N8-C12: 129.2
N8-P9-C10: 100.2
N8-P9-C11: 100.2

## Nc1ccc(-c2cnc[nH]2)cc1

bond: length (Å)
N1-C2: 1.396
C2:C3: 1.397
C3:C4: 1.385
C4:C5: 1.398
C5-C6: 1.459
C6:C7: 1.373
C7:N8: 1.376
N8:C9: 1.310
C9:N10: 1.361
C5:C11: 1.397
C11:C12: 1.387
C12:C2: 1.395
N10:C6: 1.378

angle: value (degrees)
N1-C2-C3: 120.7
N1-C2-C12: 120.7
C3-C2-C12: 118.5
C2-C3-C4: 120.7
C3-C4-C5: 121.2
C4-C5-C6: 120.5
C4-C5-C11: 117.9
C6-C5-C11: 121.7
C5-C6-C7: 132.5
C5-C6-N10: 123.0
C7-C6-N10: 104.4
C6-C7-N8: 111.1
C7-N8-C9: 105.1
N8-C9-N10: 111.8

## Clc1ccc(CCCc2ccc(Cl)cc2)cc1

bond: length (Å)
Cl1-C2: 1.732
C2:C3: 1.389
C3:C4: 1.389
C4:C5: 1.396
C5-C6: 1.506
C6-C7: 1.530
C7-C8: 1.530
C8-C9: 1.506
C9:C10: 1.393
C10:C11: 1.392
C11:C12: 1.386
C12-Cl13: 1.732
C12:C14: 1.389
C14:C15: 1.388
C5:C16: 1.393
C16:C17: 1.392
C17:C2: 1.386
C15:C9: 1.396

angle: value (degrees)
Cl1-C2-C3: 119.5
Cl1-C2-C17: 119.6
C3-C2-C17: 120.9
C2-C3-C4: 119.1
C3-C4-C5: 121.4
C4-C5-C6: 120.7
C4-C5-C16: 118.2
C6-C5-C16: 121.2
C5-C6-C7: 113.1
C6-C7-C8: 113.5
C7-C8-C9: 113.1
C8-C9-C10: 121.2
C8-C9-C15: 120.7
C10-C9-C15: 118.2

## N#Cc1ccc([C@H](O)CC(F)F)cc1

bond: length (Å)
N1#C2: 1.158
C2-C3: 1.435
C3:C4: 1.395
C4:C5: 1.388
C5:C6: 1.393
C6-C7: 1.510
C7-O8: 1.421
C7-C9: 1.520
C9-C10: 1.505
C10-F11: 1.359
C10-F12: 1.364
C6:C13: 1.394
C13:C14: 1.387
C14:C3: 1.396

angle: value (degrees)
N1-C2-C3: 179.8
C2-C3-C4: 119.9
C2-C3-C14: 119.9
C4-C3-C14: 120.2
C3-C4-C5: 119.5
C4-C5-C6: 120.6
C5-C6-C7: 120.1
C5-C6-C13: 119.5
C7-C6-C13: 120.4
C6-C7-O8: 112.3
C6-C7-C9: 110.7
O8-C7-C9: 105.9
C7-C9-C10: 112.0
C9-C10-F11: 109.5

## C=C[C@H]1C(=O)N[C@@H]1c1ccc(C#N)cc1

bond: length (Å)
C1=C2: 1.332
C2-C3: 1.485
C3-C4: 1.547
C4=O5: 1.199
C4-N6: 1.373
N6-C7: 1.461
C7-C8: 1.499
C8:C9: 1.394
C9:C10: 1.387
C10:C11: 1.396
C11-C12: 1.434
C12#N13: 1.158
C11:C14: 1.396
C14:C15: 1.387
C7-C3: 1.569
C15:C8: 1.394

angle: value (degrees)
C1-C2-C3: 123.9
C2-C3-C4: 116.2
C2-C3-C7: 116.9
C4-C3-C7: 84.9
C3-C4-O5: 135.7
C3-C4-N6: 91.5
O5-C4-N6: 132.8
C4-N6-C7: 95.8
N6-C7-C8: 116.5
N6-C7-C3: 87.4
C8-C7-C3: 116.5
C7-C8-C9: 119.5
C7-C8-C15: 121.1
C9-C8-C15: 119.3

## CP(C)C(O)(O)CC#N

bond: length (Å)
C1-P2: 1.835
P2-C3: 1.832
P2-C4: 1.875
C4-O5: 1.401
C4-O6: 1.408
C4-C7: 1.532
C7-C8: 1.462
C8#N9: 1.156

angle: value (degrees)
C1-P2-C3: 100.7
C1-P2-C4: 100.0
C3-P2-C4: 101.2
P2-C4-O5: 104.3
P2-C4-O6: 108.7
P2-C4-C7: 116.0
O5-C4-O6: 111.6
O5-C4-C7: 111.4
O6-C4-C7: 104.9
C4-C7-C8: 110.0
C7-C8-N9: 175.8